**Bonds broken and formed (calculated, gas phase, 298.15 K, bond dissociation enthalpies in kcal/mol, ±0.4 kcal/mol)**

CCN=C(COC)OC + chlorine, ClCl -> COCC(=NCCCl)OC + hydrogen chloride, Cl: ΔH -29.2 kcal/mol
  broken: C-H in CCN=C(COC)OC 102.6, Cl-Cl in chlorine, ClCl 57.8
  formed: C-Cl in COCC(=NCCCl)OC 86.6, H-Cl in hydrogen chloride, Cl 103.0

NCSCCl + hydrogen sulfide, S -> NCSCS + hydrogen chloride, Cl: ΔH -2.2 kcal/mol
  broken: C-Cl in NCSCCl 75.8, S-H in hydrogen sulfide, S 90.9
  formed: C-S in NCSCS 65.9, Cl-H in hydrogen chloride, Cl 103.0

CC(=O)N=CCF + hydrogen, [H][H] -> C=NC(C)=O + fluoromethane, CF: ΔH -4.1 kcal/mol
  broken: C-C in CC(=O)N=CCF 90.7, H-H in hydrogen, [H][H] 104.1
  formed: C-H in C=NC(C)=O 97.9, C-H in fluoromethane, CF 101.0